**Calculated effects of one substituent (isolated molecules, 298.15 K, from a machine-learned potential, ±0.5 kcal/mol)**

**Bond dissociation enthalpy**

| substituent | molecule | product | bond dissociation enthalpy (kcal/mol) |
| --- | --- | --- | --- |
| vinyl | C=Cc1ccc(C(C)C)s1 | C=Cc1[c]cc(C(C)C)s1 + [H] | 115.4 |
| formyl | CC(C)c1ccc(C=O)s1 | CC(C)c1c[c]c(C=O)s1 + [H] | 115.8 |
| methoxycarbonyl | COC(=O)c1ccc(C(C)C)s1 | COC(=O)c1[c]cc(C(C)C)s1 + [H] | 116.5 |
| methylsulfonyl | CC(C)c1ccc(S(C)(=O)=O)s1 | CC(C)c1c[c]c(S(C)(=O)=O)s1 + [H] | 117.1 |
| nitro | CC(C)c1ccc([N+](=O)[O-])s1 | CC(C)c1c[c]c([N+](=O)[O-])s1 + [H] | 118.1 |

| substituent | molecule | product | bond dissociation enthalpy (kcal/mol) |
| --- | --- | --- | --- |
| 4-pyridyl | C[Si](C)(C)CC(=O)SCc1ccncc1 | C[Si](C)(C)CC(=O)S[CH]c1ccncc1 + [H] | 86.3 |
| 4-methoxyphenyl | COc1ccc(CSC(=O)C[Si](C)(C)C)cc1 | COc1ccc([CH]SC(=O)C[Si](C)(C)C)cc1 + [H] | 86.4 |
| cyano | C[Si](C)(C)CC(=O)SCC#N | C[Si](C)(C)CC(=O)S[CH]C#N + [H] | 87.7 |
| chloro | C[Si](C)(C)CC(=O)SCCl | C[Si](C)(C)CC(=O)S[CH]Cl + [H] | 94.9 |
| H | CSC(=O)C[Si](C)(C)C | [CH2]SC(=O)C[Si](C)(C)C + [H] | 95.3 |

**Deprotonation enthalpy**

| substituent | molecule | product | deprotonation enthalpy (kcal/mol) |
| --- | --- | --- | --- |
| acetamido | CC(=O)NCC(N)CCO | CC(=O)NCC([NH-])CCO | 366.3 |
| trifluoromethyl | NC(CCO)CC(F)(F)F | [NH-]C(CCO)CC(F)(F)F | 369.7 |
| chloro | NC(CCl)CCO | [NH-]C(CCl)CCO | 372.5 |
| acetoxy | CC(=O)OCC(N)CCO | CC(=O)OCC([NH-])CCO | 373.3 |
| phenyl | NC(CCO)Cc1ccccc1 | [NH-]C(CCO)Cc1ccccc1 | 375.6 |